**Vibrations, calculated (isolated molecules, harmonic)**

C=C[C@@H](Cc1ccco1)C(=O)O, C9H10O3

Harmonic vibrations (cm^-1): 24, 41, 52, 76, 84, 195, 227, 248, 335, 350, 410, 482, 597, 610, 628, 662, 683, 742, 753, 770, 821, 841, 879, 900, 930, 947, 954, 1013, 1022, 1032, 1067, 1105, 1146, 1154, 1182, 1208, 1245, 1278, 1286, 1318, 1322, 1363, 1418, 1429, 1461, 1474, 1551, 1645, 1691, 1810, 3065, 3095, 3125, 3146, 3160, 3241, 3259, 3270, 3292, 3760
Zero-point energy: 109.9 kcal/mol
Entropy at 298.15 K (vibrations below 60 cm^-1 counted as 60): 450.3 J/(mol K)
Rotational constants (GHz): 1.589, 0.618, 0.535

CP(C)CC(=C=O)[Si](C)(C)C, C8H17OPSi

Harmonic vibrations (cm^-1): 12, 37, 57, 84, 101, 144, 148, 154, 164, 170, 180, 192, 204, 210, 222, 243, 274, 275, 314, 376, 520, 559, 642, 671, 678, 690, 701, 704, 722, 735, 770, 777, 796, 832, 863, 868, 870, 892, 935, 963, 1054, 1186, 1231, 1288, 1292, 1298, 1314, 1329, 1354, 1454, 1455, 1459, 1460, 1466, 1468, 1469, 1472, 1476, 1476, 1483, 2149, 3015, 3020, 3023, 3027, 3027, 3029, 3073, 3107, 3110, 3110, 3110, 3112, 3115, 3116, 3119, 3124, 3128
Zero-point energy: 144.0 kcal/mol
Entropy at 298.15 K (vibrations below 60 cm^-1 counted as 60): 546.1 J/(mol K)
Rotational constants (GHz): 1.117, 0.525, 0.431

CC(C)(C)[C@@H]1C=C(S(C)(=O)=O)C1, C9H16O2S

Harmonic vibrations (cm^-1): 38, 51, 70, 133, 156, 202, 212, 225, 247, 262, 272, 304, 318, 355, 379, 379, 409, 441, 481, 516, 533, 582, 701, 777, 845, 890, 911, 948, 951, 958, 962, 969, 975, 981, 1012, 1054, 1060, 1113, 1148, 1195, 1200, 1205, 1229, 1260, 1284, 1302, 1349, 1351, 1375, 1403, 1404, 1431, 1459, 1462, 1478, 1489, 1490, 1491, 1512, 1513, 1523, 1634, 3024, 3026, 3032, 3042, 3058, 3074, 3101, 3103, 3103, 3105, 3108, 3109, 3132, 3163, 3173, 3217
Zero-point energy: 149.3 kcal/mol
Entropy at 298.15 K (vibrations below 60 cm^-1 counted as 60): 481.9 J/(mol K)
Rotational constants (GHz): 1.878, 0.415, 0.408

O=[N+]([O-])c1ccc(-c2ccc(CF)o2)cc1, C11H8FNO3

Harmonic vibrations (cm^-1): 24, 47, 56, 66, 104, 122, 179, 230, 264, 305, 325, 412, 417, 461, 496, 504, 536, 634, 641, 672, 700, 726, 764, 769, 808, 846, 865, 871, 878, 938, 980, 986, 998, 1000, 1032, 1041, 1047, 1092, 1125, 1135, 1201, 1239, 1259, 1290, 1320, 1324, 1344, 1384, 1400, 1408, 1451, 1502, 1523, 1581, 1595, 1642, 1652, 1658, 3076, 3136, 3201, 3217, 3236, 3237, 3259, 3272
Zero-point energy: 109.4 kcal/mol
Entropy at 298.15 K (vibrations below 60 cm^-1 counted as 60): 486.8 J/(mol K)
Rotational constants (GHz): 1.683, 0.209, 0.188

O=S(=O)(c1ncn[nH]1)[C@@H]1CC[C@@H]2CCCC[C@H]2C1, C12H19N3O2S

Harmonic vibrations (cm^-1): 26, 49, 51, 79, 103, 158, 168, 200, 245, 253, 263, 287, 333, 340, 342, 373, 407, 428, 454, 468, 489, 503, 545, 595, 629, 690, 706, 727, 745, 768, 824, 849, 862, 880, 898, 908, 918, 952, 972, 988, 999, 1010, 1032, 1049, 1076, 1080, 1107, 1120, 1121, 1140, 1149, 1166, 1179, 1186, 1200, 1203, 1236, 1265, 1266, 1286, 1291, 1304, 1304, 1326, 1336, 1343, 1350, 1370, 1375, 1377, 1381, 1389, 1392, 1394, 1396, 1408, 1414, 1478, 1481, 1488, 1489, 1493, 1496, 1500, 1507, 1541, 2962, 3000, 3009, 3012, 3018, 3024, 3027, 3030, 3040, 3058, 3063, 3065, 3072, 3076, 3080, 3090, 3092, 3280, 3649
Zero-point energy: 198.2 kcal/mol
Entropy at 298.15 K (vibrations below 60 cm^-1 counted as 60): 525.4 J/(mol K)
Rotational constants (GHz): 1.024, 0.213, 0.201